Proton affinities, calculated (gas phase, 298.15 K, ±2 kJ/mol)

CC(=N)CCC#N:

ion formed	atom	proton affinity (kJ/mol)
CC(=[NH2+])CCC#N	N	915
CC(=N)CCC#[NH+]	N	809

C=CC(C=O)c1ccc(Cl)cc1:

ion formed	atom	proton affinity (kJ/mol)
C=CC(C=[OH+])c1ccc(Cl)cc1	O	812